# Conformers (computed, isolated molecules, atoms numbered as in the SMILES, hydrogens last, ±0.4 kJ/mol)

## COC(=O)[C@H](N)CC(F)(F)F

conformer	shape	relative energy (kJ/mol)
1	C1-O2-C3-O4 3°; O2-C3-C5-N6 -174°; C3-C5-N6-H16 -58°; C3-C5-C7-C8 58°; C5-C7-C8-F9 180°	0.00
2	C1-O2-C3-O4 -1°; O2-C3-C5-N6 -47°; C3-C5-N6-H16 174°; C3-C5-C7-C8 -161°; C5-C7-C8-F9 61°	0.62
3	C1-O2-C3-O4 1°; O2-C3-C5-N6 -152°; C3-C5-N6-H16 -163°; C3-C5-C7-C8 -167°; C5-C7-C8-F9 59°	2.18
4	C1-O2-C3-O4 -2°; O2-C3-C5-N6 69°; C3-C5-N6-H16 -55°; C3-C5-C7-C8 -65°; C5-C7-C8-F9 -180°	3.57
5	C1-O2-C3-O4 1°; O2-C3-C5-N6 -161°; C3-C5-N6-H16 -48°; C3-C5-C7-C8 -169°; C5-C7-C8-F9 167°	3.97

## COC(=O)[C@H](N)C[C@H]1CO1

conformer	shape	relative energy (kJ/mol)
1	C1-O2-C3-O4 6°; O2-C3-C5-N6 -173°; C3-C5-N6-H15 -38°; C3-C5-C7-C8 63°; C5-C7-C8-C9 -143°	0.00
2	C1-O2-C3-O4 1°; O2-C3-C5-N6 -162°; C3-C5-N6-H15 66°; C3-C5-C7-C8 -171°; C5-C7-C8-C9 93°	1.44
3	C1-O2-C3-O4 1°; O2-C3-C5-N6 -155°; C3-C5-N6-H15 -154°; C3-C5-C7-C8 -172°; C5-C7-C8-C9 -144°; hydrogen bond N6-H···O10 2.26 Å	2.31
4	C1-O2-C3-O4 -1°; O2-C3-C5-N6 -81°; C3-C5-N6-H15 61°; C3-C5-C7-C8 -62°; C5-C7-C8-C9 -138°	3.05
5	C1-O2-C3-O4 1°; O2-C3-C5-N6 -141°; C3-C5-N6-H15 -49°; C3-C5-C7-C8 -60°; C5-C7-C8-C9 -140°	3.15

## COC(=O)[C@H](N)Cc1ccc(OC)cc1

conformer	shape	relative energy (kJ/mol)
1	C1-O2-C3-O4 1°; O2-C3-C5-N6 -178°; C3-C5-N6-H20 -61°; C3-C5-C7-C8 62°; C5-C7-C8-C9 -89°	0.00
2	C1-O2-C3-O4 1°; O2-C3-C5-N6 -178°; C3-C5-N6-H20 -61°; C3-C5-C7-C8 62°; C5-C7-C8-C9 -89°	0.23
3	C1-O2-C3-O4 -2°; O2-C3-C5-N6 5°; C3-C5-N6-H20 -59°; C3-C5-C7-C8 65°; C5-C7-C8-C9 91°	2.61
4	C1-O2-C3-O4 -2°; O2-C3-C5-N6 6°; C3-C5-N6-H20 -60°; C3-C5-C7-C8 65°; C5-C7-C8-C9 -87°	2.79

## COC(=O)C[C@H](N)CF

conformer	shape	relative energy (kJ/mol)
1	C1-O2-C3-O4 0°; O2-C3-C5-C6 177°; C3-C5-C6-N7 -65°; C5-C6-N7-H16 -172°; C5-C6-C8-F9 -178°	0.00
2	C1-O2-C3-O4 0°; O2-C3-C5-C6 175°; C3-C5-C6-N7 -63°; C5-C6-N7-H16 58°; C5-C6-C8-F9 61°	2.39
3	C1-O2-C3-O4 0°; O2-C3-C5-C6 -179°; C3-C5-C6-N7 61°; C5-C6-N7-H16 174°; C5-C6-C8-F9 -173°	3.55
4	C1-O2-C3-O4 -1°; O2-C3-C5-C6 160°; C3-C5-C6-N7 62°; C5-C6-N7-H16 -47°; C5-C6-C8-F9 -50°; hydrogen bond N7-H···O4 2.24 Å	5.09
5	C1-O2-C3-O4 0°; O2-C3-C5-C6 -170°; C3-C5-C6-N7 -170°; C5-C6-N7-H16 56°; C5-C6-C8-F9 61°	5.91

## COC(=O)C[C@H](N)O

conformer	shape	relative energy (kJ/mol)
1	C1-O2-C3-O4 1°; O2-C3-C5-C6 -168°; C3-C5-C6-N7 65°; C5-C6-N7-H15 -67°; C5-C6-O8-H17 60°; hydrogen bond O8-H···O4 2.14 Å	0.00
2	C1-O2-C3-O4 -1°; O2-C3-C5-C6 167°; C3-C5-C6-N7 -179°; C5-C6-N7-H15 -66°; C5-C6-O8-H17 -59°; hydrogen bond O8-H···O4 2.04 Å	0.24
3	C1-O2-C3-O4 -2°; O2-C3-C5-C6 -127°; C3-C5-C6-N7 58°; C5-C6-N7-H15 66°; C5-C6-O8-H17 48°; hydrogen bond O8-H···O4 2.01 Å	8.35
4	C1-O2-C3-O4 1°; O2-C3-C5-C6 -165°; C3-C5-C6-N7 -68°; C5-C6-N7-H15 57°; C5-C6-O8-H17 78°; hydrogen bond N7-H···O4 2.24 Å	8.38
5	C1-O2-C3-O4 -1°; O2-C3-C5-C6 147°; C3-C5-C6-N7 64°; C5-C6-N7-H15 -62°; C5-C6-O8-H17 173°; hydrogen bond N7-H···O4 2.17 Å	11.38

## COC(=O)C[C@H](N)Oc1ccccc1

conformer	shape	relative energy (kJ/mol)
1	C1-O2-C3-O4 0°; O2-C3-C5-C6 140°; C3-C5-C6-N7 66°; C5-C6-N7-H21 -177°; C5-C6-O8-C9 -169°; hydrogen bond N7-H···O4 2.15 Å	0.00
2	C1-O2-C3-O4 0°; O2-C3-C5-C6 -142°; C3-C5-C6-N7 -173°; C5-C6-N7-H21 -180°; C5-C6-O8-C9 -166°	1.59
3	C1-O2-C3-O4 0°; O2-C3-C5-C6 -148°; C3-C5-C6-N7 -172°; C5-C6-N7-H21 177°; C5-C6-O8-C9 -154°	1.68
4	C1-O2-C3-O4 0°; O2-C3-C5-C6 133°; C3-C5-C6-N7 -67°; C5-C6-N7-H21 176°; C5-C6-O8-C9 -171°	2.85
5	C1-O2-C3-O4 -2°; O2-C3-C5-C6 -61°; C3-C5-C6-N7 77°; C5-C6-N7-H21 -178°; C5-C6-O8-C9 -79°	9.76